# Electron affinities of radicals (computed, isolated molecules, 298.15 K, ±0.03 eV)

radical	anion	electron affinity (eV)
CC#CN(C([O])=O)c1ccc(C#N)cc1	CC#CN(C(=O)[O-])c1ccc(C#N)cc1	4.417